Geometry (computed, gas phase, Å, at the energy minimum):

24
C11H12S
C 1.690 -1.056 -3.348
H 0.350 0.402 -4.016
C -1.231 1.035 -0.128
H 0.016 -1.088 -1.339
H -1.324 -0.545 -2.341
C -0.961 -0.030 3.488
H 1.971 -1.760 -2.575
S -2.778 1.540 -0.284
H -0.709 1.804 -2.031
C -0.328 1.060 -1.335
C 0.337 -0.531 3.542
C 0.621 -0.007 1.208
H 2.134 -0.905 2.429
C -0.302 -0.310 -2.034
C 0.604 -0.295 -3.224
H -1.580 -0.035 4.374
H 1.254 -0.010 0.334
H 0.730 -0.927 4.468
C -1.467 0.475 2.302
H 0.687 1.347 -1.057
C -0.685 0.496 1.139
C 1.125 -0.519 2.398
H 2.320 -1.002 -4.224
H -2.474 0.863 2.255

Structure: C=CCCC(=S)c1ccccc1